Tautomeric equilibria (computed, isolated molecules, 298.15 K, ±1.5 kJ/mol):

tautomer A	tautomer B	ΔH (A to B) (kJ/mol)	ΔG (A to B) (kJ/mol)
ONc1ccccn1	ON=c1cccc[nH]1	32.1	31.1
CC(=O)CC(C)=CS	CC(=O)CC(C)C=S	8.3	10.4
CC(=O)CC(C)=CS	CC(O)=CC(C)C=S	46.0	51.1
CC(=O)CC(C)=CS	CC(O)=CC(C)=CS	25.1	28.8
CC(=O)CC(C)=CS	C=C(O)CC(C)C=S	61.2	64.8
CC(=O)C1CCOCC1	CC(O)=C1CCOCC1	46.2	46.2
CC(=O)C1CCOCC1	C=C(O)C1CCOCC1	46.2	49.4
CC#CC(=O)CC=O	CC#CC(O)=CC=O	-20.1	-12.9
CC#CC(=O)CC=O	CC#CC(=O)C=CO	-21.0	-14.6
CC#CS	CC=C=S	-43.0	-38.1
CNC(=O)CNC(C)=O	CN=C(O)CNC(C)=O	50.5	53.5
CNC(=O)CNC(C)=O	CNC(=O)CN=C(C)O	49.2	53.7
CNC(=O)CNC(C)=O	CNC(O)=CNC(C)=O	93.4	98.4
CNC(=O)CNC(C)=O	CN=C(O)CN=C(C)O	111.7	112.3